# Enthalpies of isomers (computed, isolated molecules, 298.15 K, ±0.2 kcal/mol)

## C10H18O

isomer: ΔH relative to the lowest isomer listed (kcal/mol)
CC[C@H]1CC[C@H]([C@@H]2CO2)CC1: 0.0
CC[C@H]1CC[C@@H]([C@@H]2CO2)CC1: 1.8

## C7H8F2O2

O=C[C@@H]1CC[C@H](C(F)F)C1=O: 0.0
O=C[C@@H]1CC[C@@H](C(F)F)C1=O: 0.1